Bond dissociation enthalpies (calculated, gas phase, 298.15 K, some bonds left out, ±1.9 kJ/mol)

NC(=O)Oc1nnon1

bond	radicals formed	bond dissociation enthalpy (kJ/mol)
C-N	amino radical, [NH2] + O=[C]Oc1nnon1	449
C-O	NC([O])=O + [c]1nnon1	448
N-H	[NH]C(=O)Oc1nnon1 + hydrogen atom, [H]	485

NC(=O)SC1CC1S

bond	radicals formed	bond dissociation enthalpy (kJ/mol)
C-N	amino radical, [NH2] + O=[C]SC1CC1S	396
C-S	N[C]=O + [S]C1CC1S	300
C-S	NC(=O)SC1[CH]C1 + sulfanyl radical, [SH]	354
N-H	[NH]C(=O)SC1CC1S + hydrogen atom, [H]	466
C-H	NC(=O)S[C]1CC1S + hydrogen atom, [H]	427
C-H	NC(=O)SC1[CH]C1S + hydrogen atom, [H]	456
C-H	NC(=O)SC1C[C]1S + hydrogen atom, [H]	419
S-H	NC(=O)SC1CC1[S] + hydrogen atom, [H]	355

NC(=O)c1c[nH]nn1

bond	radicals formed	bond dissociation enthalpy (kJ/mol)
C-N	amino radical, [NH2] + O=[C]c1c[nH]nn1	436
C-C	N[C]=O + [c]1c[nH]nn1	466
C-H	NC(=O)c1[c][nH]nn1 + hydrogen atom, [H]	515
N-H	NC(=O)C1=C[N]N=N1 + hydrogen atom, [H]	460

NC(=O)c1ccnnc1

bond	radicals formed	bond dissociation enthalpy (kJ/mol)
C-N	amino radical, [NH2] + O=[C]c1ccnnc1	419
C-C	N[C]=O + [c]1ccnnc1	409
N-H	[NH]C(=O)c1ccnnc1 + hydrogen atom, [H]	468
C-H	NC(=O)c1[c]cnnc1 + hydrogen atom, [H]	460
C-H	NC(=O)c1c[c]nnc1 + hydrogen atom, [H]	458
C-H	NC(=O)c1[c]nncc1 + hydrogen atom, [H]	445

NC(=O)c1cn[nH]c1

bond	radicals formed	bond dissociation enthalpy (kJ/mol)
C-N	amino radical, [NH2] + O=[C]c1cn[nH]c1	411
C-C	N[C]=O + [c]1cn[nH]c1	457
N-H	[NH]C(=O)c1cn[nH]c1 + hydrogen atom, [H]	463
C-H	NC(=O)c1[c]n[nH]c1 + hydrogen atom, [H]	488
N-H	NC(=O)C1=C[N]N=C1 + hydrogen atom, [H]	466